## Geometry and vibrations, computed (gas phase, Å, at the energy minimum)

### CP(C)c1c[nH]c(/N=N/c2cc(B(O)O)c3c(F)coc3n2)c1, C13H13BFN4O3P

Harmonic vibrations (cm^-1): 13, 26, 32, 38, 48, 66, 90, 114, 136, 141, 193, 195, 204, 214, 228, 248, 259, 273, 307, 319, 325, 350, 382, 407, 432, 442, 470, 495, 521, 551, 567, 594, 597, 614, 626, 643, 669, 673, 690, 696, 711, 717, 724, 792, 802, 802, 826, 835, 845, 851, 891, 909, 914, 935, 956, 969, 1002, 1010, 1030, 1060, 1092, 1118, 1134, 1160, 1199, 1241, 1249, 1291, 1310, 1316, 1329, 1331, 1364, 1376, 1389, 1408, 1456, 1457, 1465, 1468, 1468, 1476, 1480, 1509, 1518, 1582, 1606, 1624, 1656, 3028, 3030, 3115, 3116, 3130, 3131, 3204, 3249, 3258, 3298, 3650, 3882, 3907
Zero-point energy: 685.1 kJ/mol
Entropy at 298.15 K (vibrations below 60 cm^-1 counted as 60): 639.5 J/(mol K)
Rotational constants (GHz): 0.578, 0.081, 0.073

36
CP(C)c1c[nH]c(/N=N/c2cc(B(O)O)c3c(F)coc3n2)c1 C13H13BFN4O3P
H 1.264 -0.562 5.155
H 2.953 0.980 -0.209
H 4.569 0.616 1.722
H 2.485 -0.572 6.442
C 2.834 -0.389 2.700
O -4.433 -0.716 -0.908
H -2.126 2.119 -6.836
C 1.524 -0.570 2.187
C -3.017 1.268 -4.991
H 0.687 -1.054 2.661
C -2.395 0.943 -3.745
C 1.490 -0.001 0.926
C -2.753 0.414 -2.489
H 3.311 -3.078 5.289
H -1.842 -0.058 -0.585
C -0.391 0.708 -1.928
P 3.549 -0.885 4.287
C -1.698 0.314 -1.588
C 3.543 0.289 1.717
C -2.077 1.761 -5.826
O -5.319 0.203 -2.808
N 0.703 0.630 -1.033
C -1.053 1.297 -3.959
H 2.004 -2.799 4.123
B -4.215 -0.044 -2.068
H -3.640 -0.916 -0.414
H 2.296 0.857 5.423
H -5.161 0.646 -3.642
N 0.426 0.057 0.061
H 3.637 -3.201 3.559
N -0.053 1.206 -3.117
C 2.266 -0.232 5.430
O -0.857 1.786 -5.212
C 3.068 -2.659 4.313
N 2.731 0.517 0.656
F -4.312 1.123 -5.294

### CP(C)c1c[nH]c(/N=N\c2cc(B(O)O)c3c(F)coc3n2)c1, C13H13BFN4O3P

Harmonic vibrations (cm^-1): 12, 20, 24, 43, 54, 78, 92, 102, 137, 159, 168, 202, 210, 228, 231, 240, 265, 275, 302, 312, 346, 349, 398, 421, 430, 454, 492, 531, 557, 564, 567, 580, 588, 594, 636, 643, 650, 679, 689, 699, 707, 711, 723, 786, 792, 798, 820, 828, 835, 855, 891, 909, 915, 933, 960, 969, 996, 1013, 1035, 1065, 1087, 1129, 1141, 1156, 1184, 1240, 1247, 1279, 1300, 1308, 1315, 1329, 1365, 1373, 1391, 1413, 1448, 1451, 1464, 1466, 1470, 1475, 1479, 1503, 1554, 1560, 1610, 1629, 1657, 3024, 3026, 3110, 3112, 3130, 3130, 3212, 3263, 3271, 3299, 3660, 3854, 3860
Zero-point energy: 685.1 kJ/mol
Entropy at 298.15 K (vibrations below 60 cm^-1 counted as 60): 633.0 J/(mol K)
Rotational constants (GHz): 0.307, 0.174, 0.157

36
CP(C)c1c[nH]c(/N=N\c2cc(B(O)O)c3c(F)coc3n2)c1 C13H13BFN4O3P
O 2.994 -0.394 1.508
H -0.219 -3.861 2.074
O -0.742 -4.195 1.343
N 1.149 0.698 -3.286
P -1.897 3.018 0.545
N -0.082 2.628 -2.963
H -1.300 4.243 -2.312
H -1.806 -4.745 -0.720
O -1.200 -4.034 -0.943
C 1.574 -0.877 -1.637
C 1.635 -1.993 2.269
C 1.363 -1.861 0.870
H -3.635 1.390 0.060
H -2.251 0.595 0.834
N 2.383 -0.333 -0.732
F 1.036 -2.845 3.111
H -1.056 2.902 2.816
C 0.681 -1.927 -1.388
C -0.963 2.524 -0.925
H 0.092 -2.319 -2.204
C 0.358 1.445 -2.415
H 3.085 -0.890 3.536
N 1.701 -0.384 -2.972
H 0.174 2.921 -3.889
H -0.162 1.772 1.779
C 0.535 -2.448 -0.104
H 0.178 3.511 1.709
C -0.188 1.359 -1.138
C -2.876 1.489 0.834
C 2.246 -0.847 0.469
C -0.865 3.286 -2.081
B -0.503 -3.609 0.143
H -0.054 0.561 -0.431
C 2.600 -1.113 2.605
H -3.379 1.568 1.798
C -0.607 2.767 1.832

### CP(C)c1c[nH]cn1, C5H9N2P

Harmonic vibrations (cm^-1): 55, 119, 161, 199, 213, 256, 315, 347, 460, 528, 654, 693, 698, 726, 783, 834, 846, 892, 919, 941, 951, 976, 1090, 1123, 1208, 1231, 1310, 1325, 1330, 1452, 1463, 1472, 1474, 1486, 1525, 1552, 3033, 3035, 3125, 3126, 3130, 3132, 3256, 3280, 3678
Zero-point energy: 361.3 kJ/mol
Entropy at 298.15 K (vibrations below 60 cm^-1 counted as 60): 384.0 J/(mol K)
Rotational constants (GHz): 3.633, 1.123, 1.100

17
CP(C)c1c[nH]cn1 C5H9N2P
C 0.998 -2.213 -0.100
C 0.590 -0.111 -0.272
H -1.388 2.205 1.900
H 0.219 1.566 2.253
C -1.911 0.963 -0.795
C 1.814 -0.316 -0.851
H 2.883 -2.145 -1.059
C -0.684 1.406 1.667
H 2.502 0.363 -1.321
N 0.090 -1.319 0.196
P -0.278 1.472 -0.124
N 2.066 -1.660 -0.736
H -1.836 0.827 -1.872
H -2.638 1.751 -0.600
H 0.941 -3.265 0.118
H -2.247 0.033 -0.338
H -1.120 0.444 1.933